# Conformers (computed, gas phase, atoms numbered as in the SMILES, hydrogens last, ±0.004 eV)

## FC[C@H]1CC[C@@H]1C(F)F

conformer: shape | ΔE (eV)
- 1: F1-C2-C3-C4 -52°; C5-C6-C7-F8 -52° | 0.000
- 2: F1-C2-C3-C4 -54°; C5-C6-C7-F8 65° | 0.028
- 3: F1-C2-C3-C4 -50°; C5-C6-C7-F8 -51° | 0.038
- 4: F1-C2-C3-C4 70°; C5-C6-C7-F8 -51° | 0.072
- 5: F1-C2-C3-C4 -167°; C5-C6-C7-F8 -51° | 0.077

## CCOC#Cc1cc(P(C)C)cc2ccc3snnc3c12

- 1: C1-C2-O3-C4 177°; C7-C8-P9-C10 -49° | 0.000
- 2: C1-C2-O3-C4 -72°; C7-C8-P9-C10 -133° | 0.007
- 3: C1-C2-O3-C4 177°; C7-C8-P9-C10 70° | 0.011
- 4: C1-C2-O3-C4 70°; C7-C8-P9-C10 -51° | 0.095
- 5: C1-C2-O3-C4 68°; C7-C8-P9-C10 170° | 0.100